## Vibrations, computed (isolated molecules, harmonic)

### CS(=O)(=O)[C@H]1CO[C@H](C(=O)N=[N+]=[N-])C1, C6H9N3O4S

Harmonic vibrations (cm^-1): 27, 48, 63, 78, 105, 153, 165, 202, 231, 236, 302, 331, 335, 381, 432, 443, 509, 514, 582, 642, 698, 710, 746, 780, 809, 886, 942, 949, 967, 972, 989, 996, 1050, 1096, 1113, 1159, 1172, 1194, 1221, 1238, 1243, 1297, 1310, 1330, 1359, 1370, 1374, 1402, 1454, 1462, 1512, 1530, 1783, 2216, 3062, 3066, 3087, 3098, 3102, 3137, 3140, 3168, 3185
Zero-point energy: 4.597 eV
Entropy at 298.15 K (vibrations below 60 cm^-1 counted as 60): 490.0 J/(mol K)
Rotational constants (GHz): 1.809, 0.293, 0.280

### CS(=O)(=O)[C@H]1CO[C@@H](C(N)=O)C1, C6H11NO4S

Harmonic vibrations (cm^-1): 59, 72, 107, 114, 184, 215, 256, 264, 299, 323, 348, 366, 471, 486, 496, 513, 549, 562, 644, 685, 752, 787, 797, 840, 925, 961, 969, 975, 984, 1015, 1062, 1094, 1125, 1140, 1173, 1193, 1227, 1240, 1310, 1320, 1336, 1345, 1356, 1373, 1396, 1421, 1459, 1473, 1502, 1523, 1622, 1762, 3045, 3054, 3057, 3083, 3114, 3118, 3157, 3162, 3170, 3583, 3710
Zero-point energy: 5.004 eV
Entropy at 298.15 K (vibrations below 60 cm^-1 counted as 60): 445.9 J/(mol K)
Rotational constants (GHz): 1.302, 0.762, 0.656

### CS(=O)(=O)[C@H]1CO[C@@H](C=O)C1, C6H10O4S

Harmonic vibrations (cm^-1): 36, 63, 75, 165, 197, 208, 227, 253, 307, 324, 390, 425, 438, 512, 585, 646, 695, 739, 799, 831, 892, 953, 976, 988, 992, 1005, 1071, 1085, 1127, 1136, 1163, 1190, 1230, 1254, 1312, 1314, 1325, 1358, 1371, 1381, 1386, 1407, 1455, 1469, 1516, 1525, 1787, 2965, 2990, 3020, 3062, 3091, 3099, 3138, 3141, 3166, 3180
Zero-point energy: 4.490 eV
Entropy at 298.15 K (vibrations below 60 cm^-1 counted as 60): 435.5 J/(mol K)
Rotational constants (GHz): 1.699, 0.740, 0.647

### CS(=O)(=O)[C@H]1CO[C@H](CN)C1, C6H13NO3S

Harmonic vibrations (cm^-1): 26, 68, 101, 150, 174, 195, 234, 252, 267, 286, 332, 342, 406, 502, 521, 589, 630, 639, 754, 785, 849, 871, 911, 952, 966, 970, 985, 1017, 1033, 1079, 1093, 1118, 1145, 1178, 1207, 1215, 1246, 1291, 1302, 1305, 1331, 1352, 1366, 1369, 1409, 1418, 1440, 1462, 1463, 1490, 1508, 1518, 1652, 3004, 3018, 3030, 3063, 3078, 3079, 3099, 3138, 3144, 3168, 3177, 3514, 3601
Zero-point energy: 5.510 eV
Entropy at 298.15 K (vibrations below 60 cm^-1 counted as 60): 444.5 J/(mol K)
Rotational constants (GHz): 2.237, 0.552, 0.517

### CS(=O)(=O)[C@H]1CO[C@@H](CN)C1, C6H13NO3S

Harmonic vibrations (cm^-1): 75, 86, 116, 165, 194, 206, 242, 268, 288, 320, 322, 350, 430, 436, 516, 595, 636, 673, 738, 799, 844, 865, 921, 953, 961, 985, 995, 1002, 1029, 1088, 1098, 1112, 1146, 1162, 1205, 1208, 1245, 1266, 1297, 1324, 1336, 1353, 1364, 1367, 1393, 1417, 1436, 1458, 1468, 1504, 1510, 1527, 1651, 2989, 3013, 3016, 3059, 3083, 3087, 3095, 3128, 3140, 3167, 3175, 3512, 3598
Zero-point energy: 5.518 eV
Entropy at 298.15 K (vibrations below 60 cm^-1 counted as 60): 435.0 J/(mol K)
Rotational constants (GHz): 1.766, 0.688, 0.632

### CS(=O)(=O)[C@H]1CO[C@H](CO)C1, C6H12O4S

Harmonic vibrations (cm^-1): 27, 69, 97, 146, 172, 193, 232, 263, 275, 307, 337, 404, 421, 502, 521, 591, 634, 673, 754, 786, 860, 891, 950, 961, 969, 979, 1019, 1050, 1080, 1097, 1114, 1147, 1179, 1211, 1230, 1250, 1291, 1302, 1311, 1353, 1360, 1370, 1376, 1408, 1415, 1439, 1462, 1463, 1488, 1507, 1519, 3015, 3037, 3038, 3063, 3079, 3100, 3108, 3137, 3148, 3169, 3176, 3818
Zero-point energy: 5.167 eV
Entropy at 298.15 K (vibrations below 60 cm^-1 counted as 60): 441.8 J/(mol K)
Rotational constants (GHz): 2.253, 0.550, 0.516